Deprotonation enthalpies of CSCOC(=O)CC=O (calculated, gas phase, 298.15 K, machine-learned potential, ±2 kJ/mol):

ion formed: atom, deprotonation enthalpy (kJ/mol)
CSCOC(=O)[CH-]C=O: C, 1396